Electron affinities of radicals (computed, isolated molecules, 298.15 K, ±2 kJ/mol):

radical	anion	electron affinity (kJ/mol)
[CH2]C(=O)c1cnccc1[N+](=O)[O-]	[CH2-]C(=O)c1cnccc1[N+](=O)[O-]	252
[O]C(=O)c1cccc2cc(Br)[nH]c12	O=C([O-])c1cccc2cc(Br)[nH]c12	392
O=C(O)c1cccc2c1[N]C(Br)=C2	O=C(O)c1cccc2cc(Br)[n-]c12	363
[CH2]S(=O)(=O)CNc1cccc(CO)c1	[CH2-]S(=O)(=O)CNc1cccc(CO)c1	246
CS(=O)(=O)[CH]Nc1cccc(CO)c1	CS(=O)(=O)[CH-]Nc1cccc(CO)c1	185
CS(=O)(=O)C[N]c1cccc(CO)c1	CS(=O)(=O)C[N-]c1cccc(CO)c1	239
CS(=O)(=O)CNc1cccc(C[O])c1	CS(=O)(=O)CNc1cccc(C[O-])c1	250
COC(=O)[N]C(=O)NC(C)=O	COC(=O)[N-]C(=O)NC(C)=O	399
COC(=O)NC(=O)[N]C(C)=O	COC(=O)NC(=O)[N-]C(C)=O	381
[CH2]C(=O)NC(=O)NC(=O)OC	[CH2-]C(=O)NC(=O)NC(=O)OC	245
[C]#CCNC(=O)C(CC(C)C)C(N)=O	[C-]#CCNC(=O)C(CC(C)C)C(N)=O	346
C#CC[N]C(=O)C(CC(C)C)C(N)=O	C#CC[N-]C(=O)C(CC(C)C)C(N)=O	348
C#CCNC(=O)[C](CC(C)C)C(N)=O	C#CCNC(=O)[C-](CC(C)C)C(N)=O	240
C#CCNC(=O)C(CC(C)C)C([NH])=O	C#CCNC(=O)C(CC(C)C)C([NH-])=O	339
[NH]CCC=NCC1CC1	[NH-]CCC=NCC1CC1	96
[O]Cc1csc(F)n1	[O-]Cc1csc(F)n1	229
N=C(Cc1ccc([N+](=O)[O-])cc1)B([O])O	N=C(Cc1ccc([N+](=O)[O-])cc1)B([O-])O	368
CC(C)N1CC[C](S(C)(=O)=O)C1	CC(C)N1CC[C-](S(C)(=O)=O)C1	180
[CH2]S(=O)(=O)C1CCN(C(C)C)C1	[CH2-]S(=O)(=O)C1CCN(C(C)C)C1	222